## Computed enthalpies of isomers (gas phase, 298.15 K)

### C3H2F2N4O2S (±0.5 kcal/mol)

isomer                       enthalpy above the lowest of these (kcal/mol)
NS(=O)(=O)c1nnc(F)nc1F       0.0
O=[N+]([O-])C(F)(F)Cc1nnsn1  43.1

### C2H5ClN2O2 (±0.3 kcal/mol)

isomer                enthalpy above the lowest of these (kcal/mol)
NN(CCl)C(=O)O         0.0
NN[C@@H](Cl)C(=O)O    8.7
NN[C@@]1(O)O[C@H]1Cl  41.9

### C12H22N2O2 (±0.3 kcal/mol)

isomer                                       enthalpy above the lowest of these (kcal/mol)
CC(=O)N[C@@H]1C[C@H](C(N)=O)CC[C@H]1C(C)C    0.0
CC(=O)N[C@@H]1C[C@@H](C(N)=O)CC[C@@H]1C(C)C  0.9
CC(=O)N[C@@H]1C[C@@H](C(N)=O)CC[C@H]1C(C)C   1.4
CC(=O)N[C@@H]1C[C@H](C(N)=O)CC[C@@H]1C(C)C   4.4

### C9H17O2P (±0.2 kcal/mol)

isomer                    enthalpy above the lowest of these (kcal/mol)
CC(C)/C(O)=C/C(=O)CP(C)C  0.0
CC(C)/C(O)=C\C(=O)CP(C)C  11.1

### C7H11N5O3S (±0.3 kcal/mol)

isomer                         enthalpy above the lowest of these (kcal/mol)
Cc1cnnc(S(N)(=O)=O)c1NC/C=N\O  0.0
Cc1cnnc(S(N)(=O)=O)c1NC/C=N/O  1.1

### C11H14OS (±0.2 kcal/mol)

isomer                enthalpy above the lowest of these (kcal/mol)
COc1ccc(/C=C/CSC)cc1  0.0
COc1ccc(/C=C\CSC)cc1  2.0

### C12H14F3NO (±0.3 kcal/mol)

isomer                          enthalpy above the lowest of these (kcal/mol)
C/N=C(/CCCO)c1ccc(C(F)(F)F)cc1  0.0
C/N=C(\CCCO)c1ccc(C(F)(F)F)cc1  0.8

### C14H25N5O2SSi (±0.3 kcal/mol)

isomer                                             enthalpy above the lowest of these (kcal/mol)
CO[C@@H](NC(C)=O)[Si@@](CC#N)(CC(C)(C)C)c1nnsc1CN  0.0
CO[C@@H](NC(C)=O)[Si@](CC#N)(CC(C)(C)C)c1nnsc1CN   4.1